**Reaction energies (calculated, gas phase, 298.15 K, from a machine-learned potential, ±0.7 kcal/mol)**

reaction	type	heat of reaction (kcal/mol)	Gibbs energy of reaction (kcal/mol)
CC(=O)OC(CF)CCl + methane, C = CC(=O)OCCF + chloroethane, CCCl	exchange of groups with methane	4.3	2.0
CC(=O)OC(CF)CCl = C=C(CF)OC(C)=O + hydrogen chloride, Cl	loss of hydrogen chloride	16.0	5.3
CS(=O)(=O)c1ccnc(-c2ccccc2)c1 + nitric acid, O[N+](=O)[O-] = CS(=O)(=O)c1ccnc(-c2ccccc2[N+](=O)[O-])c1 + water, O	nitration of the aromatic ring with nitric acid	-25.9	-24.2
CS(=O)(=O)c1ccnc(-c2ccccc2)c1 + chlorine, ClCl = CS(=O)(=O)c1ccnc(-c2cccc(Cl)c2)c1 + hydrogen chloride, Cl	chlorination of the aromatic ring	-29.2	-28.5
Nc1cccc(Cl)c1 + chlorine, ClCl = Nc1cc(Cl)cc(Cl)c1 + hydrogen chloride, Cl	chlorination of the aromatic ring	-29.0	-28.5
Nc1cccc(Cl)c1 + nitric acid, O[N+](=O)[O-] = Nc1cccc(Cl)c1[N+](=O)[O-] + water, O	nitration of the aromatic ring with nitric acid	-24.6	-22.9
CC(C)c1cc2cccc(S)c2[nH]1 + chlorine, ClCl = CC(CCl)c1cc2cccc(S)c2[nH]1 + hydrogen chloride, Cl	chlorination of a saturated carbon	-28.9	-27.9
CC(C)c1cc2cccc(S)c2[nH]1 + methane, C = ethane, CC + CCc1cc2cccc(S)c2[nH]1	exchange of groups with methane	4.1	2.9
2-(4-chlorophenyl)furan, Clc1ccc(-c2ccco2)cc1 + nitric acid, O[N+](=O)[O-] = O=[N+]([O-])c1cc(Cl)ccc1-c1ccco1 + water, O	nitration of the aromatic ring with nitric acid	-23.1	-21.7
2-(4-chlorophenyl)furan, Clc1ccc(-c2ccco2)cc1 + chlorine, ClCl = Clc1ccc(-c2cc(Cl)co2)cc1 + hydrogen chloride, Cl	chlorination of the aromatic ring	-25.9	-25.4
C1CCc2onnc2C1 + chlorine, ClCl = ClC1CCc2onnc2C1 + hydrogen chloride, Cl	chlorination of a saturated carbon	-30.5	-29.8
C1CCc2onnc2C1 + chlorine, ClCl = ClC1CCCc2nnoc21 + hydrogen chloride, Cl	chlorination of a saturated carbon	-27.7	-27.1
CCOC(=O)C(N)C=O + hydrogen, [H][H] = CCOC(=O)C(N)CO	hydrogenation of the C=O bond	-20.4	-11.3
CCOC(=O)C(N)C=O + chlorine, ClCl = CCOC(=O)C(N)(Cl)C=O + hydrogen chloride, Cl	chlorination of a saturated carbon	-30.4	-29.4
O=Cc1ccc(-c2ccccc2)cn1 + methylamine, CN = CN=Cc1ccc(-c2ccccc2)cn1 + water, O	imine formation with methylamine	-6.1	-4.8
O=Cc1ccc(-c2ccccc2)cn1 + nitric acid, O[N+](=O)[O-] = O=Cc1ccc(-c2ccc([N+](=O)[O-])cc2)cn1 + water, O	nitration of the aromatic ring with nitric acid	-29.6	-28.0